Conformers (computed, isolated molecules, atoms numbered as in the SMILES, hydrogens last, from a machine-learned potential, ±0.004 eV)

O=CN(CCO)C[C@@H]1CO1:

conformer: shape, ΔE (eV)
1: O1-C2-N3-C4 -9°; C2-N3-C4-C5 107°; N3-C4-C5-O6 71°; C4-C5-O6-H16 -80°; C2-N3-C7-C8 -80°; hydrogen bond O6-H···O10 1.86 Å, 0.000
2: O1-C2-N3-C4 -6°; C2-N3-C4-C5 63°; N3-C4-C5-O6 -90°; C4-C5-O6-H16 50°; C2-N3-C7-C8 -107°; hydrogen bond O6-H···O1 1.87 Å, 0.005
3: O1-C2-N3-C4 -3°; C2-N3-C4-C5 78°; N3-C4-C5-O6 -78°; C4-C5-O6-H16 24°; C2-N3-C7-C8 113°; hydrogen bond O6-H···O1 1.90 Å, 0.006
4: O1-C2-N3-C4 174°; C2-N3-C4-C5 113°; N3-C4-C5-O6 -61°; C4-C5-O6-H16 59°; C2-N3-C7-C8 91°, 0.009
5: O1-C2-N3-C4 -178°; C2-N3-C4-C5 93°; N3-C4-C5-O6 -67°; C4-C5-O6-H16 171°; C2-N3-C7-C8 103°, 0.043

O=CN(CCc1ccccc1)CC1CCC1:

1: O1-C2-N3-C4 1°; C2-N3-C4-C5 78°; N3-C4-C5-C6 59°; C4-C5-C6-C7 -99°; C2-N3-C12-C13 110°, 0.000
2: O1-C2-N3-C4 5°; C2-N3-C4-C5 -65°; N3-C4-C5-C6 -59°; C4-C5-C6-C7 103°; C2-N3-C12-C13 110°, 0.005
3: O1-C2-N3-C4 3°; C2-N3-C4-C5 75°; N3-C4-C5-C6 58°; C4-C5-C6-C7 -95°; C2-N3-C12-C13 96°, 0.015
4: O1-C2-N3-C4 -177°; C2-N3-C4-C5 100°; N3-C4-C5-C6 -63°; C4-C5-C6-C7 89°; C2-N3-C12-C13 86°, 0.031
5: O1-C2-N3-C4 2°; C2-N3-C4-C5 83°; N3-C4-C5-C6 179°; C4-C5-C6-C7 83°; C2-N3-C12-C13 104°, 0.038